Enthalpies of isomers (calculated, gas phase, 298.15 K)

C16H33NOSSi (±1.3 kJ/mol):

isomer: ΔH relative to the lowest isomer listed (kJ/mol)
- CS[C@@]1(N)CC[C@H](OC2CCCCC2)[C@H]([Si](C)(C)C)C1: 16.8
- CS[C@@]1(N)CC[C@@H](OC2CCCCC2)[C@@H]([Si](C)(C)C)C1: 13.6
- CS[C@@]1(N)CC[C@H](OC2CCCCC2)[C@@H]([Si](C)(C)C)C1: 0.0

C8H9F5O2 (±1 kJ/mol):

- C=C[C@@H](OC/C=C\OC(F)(F)F)C(F)F: 1.0
- C=C[C@@H](OC/C=C/OC(F)(F)F)C(F)F: 0.0

C11H13NO4 (±3 kJ/mol):

- COc1ccc(C[C@@H](CC=O)[N+](=O)[O-])cc1: 389.6
- COc1ccc(N[C@@H](C(=O)O)[C@H]2CO2)cc1: 209.7
- CC(=O)NCOC(=O)[C@@H](O)c1ccccc1: 8.4
- CC(=O)OCOC(=O)NCc1ccccc1: 0.0